# Bond lengths and angles of CN(C)CNC(=O)NCN(C)C (computed, gas phase, atoms numbered as in the SMILES, hydrogens last)

bond	length (Å)
C1-N2	1.453
N2-C3	1.455
N2-C4	1.457
C4-N5	1.441
N5-C6	1.387
C6=O7	1.220
C6-N8	1.365
N8-C9	1.456
C9-N10	1.446
N10-C11	1.453
N10-C12	1.450

angle	value (degrees)
C1-N2-C3	110.7
C1-N2-C4	109.7
C3-N2-C4	111.5
N2-C4-N5	111.8
C4-N5-C6	123.3
N5-C6-O7	121.2
N5-C6-N8	114.1
O7-C6-N8	124.7
C6-N8-C9	120.3
N8-C9-N10	115.8
C9-N10-C11	112.6
C9-N10-C12	112.3
C11-N10-C12	110.9